Vibrations, calculated (isolated molecules, harmonic)

CC(=O)N[C@@H]1CNCC[C@]1(C)[C@@H](N)NO, C9H20N4O2:

Frequencies (harmonic, cm-1): 37, 54, 72, 91, 97, 122, 160, 199, 230, 247, 254, 267, 293, 302, 334, 344, 357, 400, 414, 469, 497, 528, 532, 578, 591, 601, 658, 662, 724, 762, 793, 846, 862, 889, 922, 950, 964, 990, 1012, 1023, 1024, 1052, 1055, 1061, 1086, 1106, 1116, 1141, 1167, 1187, 1210, 1210, 1222, 1266, 1286, 1303, 1310, 1332, 1345, 1365, 1379, 1388, 1408, 1416, 1428, 1435, 1443, 1481, 1482, 1488, 1491, 1495, 1500, 1510, 1520, 1521, 1560, 1655, 1733, 2923, 2946, 3027, 3044, 3056, 3062, 3083, 3090, 3100, 3100, 3102, 3119, 3141, 3145, 3442, 3511, 3535, 3548, 3605, 3619
Zero-point energy: 816 kJ/mol
Entropy at 298.15 K (vibrations below 60 cm^-1 counted as 60): 523.6 J/(mol K)
Rotational constants (GHz): 0.710, 0.501, 0.362

CNC(=O)OCCN, C4H10N2O2:

Frequencies (harmonic, cm-1): 59, 61, 79, 119, 150, 223, 248, 301, 382, 454, 470, 544, 702, 791, 854, 871, 913, 947, 1031, 1108, 1151, 1159, 1171, 1193, 1203, 1275, 1304, 1354, 1407, 1443, 1460, 1484, 1500, 1515, 1521, 1568, 1658, 1793, 3019, 3043, 3077, 3092, 3122, 3154, 3160, 3508, 3592, 3667
Zero-point energy: 406 kJ/mol
Entropy at 298.15 K (vibrations below 60 cm^-1 counted as 60): 407.0 J/(mol K)
Rotational constants (GHz): 4.673, 1.052, 0.992

C=C[C@@H](O/C=C/C1CCC1)C(C)C, C12H20O:

Frequencies (harmonic, cm-1): 34, 47, 57, 72, 87, 111, 153, 190, 221, 224, 244, 266, 287, 325, 386, 399, 412, 441, 460, 526, 566, 671, 689, 784, 817, 822, 870, 910, 914, 935, 936, 942, 947, 961, 970, 992, 996, 1012, 1019, 1038, 1102, 1125, 1170, 1190, 1200, 1201, 1205, 1212, 1247, 1254, 1255, 1269, 1282, 1295, 1307, 1316, 1335, 1351, 1357, 1392, 1403, 1406, 1422, 1462, 1481, 1491, 1495, 1498, 1509, 1516, 1522, 1693, 1702, 3001, 3028, 3030, 3037, 3045, 3052, 3057, 3067, 3100, 3106, 3112, 3115, 3131, 3131, 3139, 3140, 3155, 3181, 3185, 3234
Zero-point energy: 774 kJ/mol
Entropy at 298.15 K (vibrations below 60 cm^-1 counted as 60): 510.8 J/(mol K)
Rotational constants (GHz): 1.550, 0.341, 0.310

O=Cc1c[nH]c(C(=O)O)n1, C5H4N2O3:

Frequencies (harmonic, cm-1): 87, 111, 127, 197, 230, 284, 365, 477, 596, 619, 646, 673, 690, 749, 770, 794, 838, 1004, 1016, 1018, 1106, 1186, 1266, 1303, 1355, 1414, 1433, 1490, 1552, 1584, 1754, 1835, 2979, 3292, 3642, 3699
Zero-point energy: 252 kJ/mol
Entropy at 298.15 K (vibrations below 60 cm^-1 counted as 60): 380.1 J/(mol K)
Rotational constants (GHz): 4.177, 0.752, 0.637

CC#C[C@@H](C)F, C5H7F:

Frequencies (harmonic, cm-1): 8, 107, 135, 248, 295, 324, 386, 528, 533, 734, 902, 1025, 1056, 1059, 1105, 1130, 1205, 1359, 1380, 1414, 1420, 1491, 1493, 1493, 1503, 2322, 3052, 3056, 3068, 3128, 3128, 3142, 3149
Zero-point energy: 277 kJ/mol
Entropy at 298.15 K (vibrations below 60 cm^-1 counted as 60): 354.3 J/(mol K)
Rotational constants (GHz): 8.318, 1.692, 1.483

COC(=O)c1nc(C(C)=O)co1, C7H7NO4:

Frequencies (harmonic, cm-1): 42, 61, 96, 103, 124, 150, 168, 197, 273, 319, 324, 408, 450, 551, 580, 641, 647, 690, 800, 827, 845, 947, 972, 1003, 1011, 1047, 1144, 1158, 1186, 1198, 1234, 1295, 1328, 1391, 1407, 1467, 1476, 1481, 1498, 1507, 1586, 1602, 1756, 1802, 3054, 3070, 3124, 3154, 3173, 3190, 3307
Zero-point energy: 364 kJ/mol
Entropy at 298.15 K (vibrations below 60 cm^-1 counted as 60): 451.1 J/(mol K)
Rotational constants (GHz): 2.319, 0.496, 0.411